# Calculated bonds broken and formed (gas phase, 298.15 K, bond dissociation enthalpies in kcal/mol, ±0.6 kcal/mol)

CCC(N)(C#N)Cc1ccccc1 + hydrogen peroxide, OO -> CCC(O)(C#N)Cc1ccccc1 + hydroxylamine, NO: ΔH -21.8 kcal/mol
  broken: C-N in CCC(N)(C#N)Cc1ccccc1 78.8, O-O in hydrogen peroxide, OO 50.1
  formed: C-O in CCC(O)(C#N)Cc1ccccc1 87.1, N-O in hydroxylamine, NO 63.6